Computed geometry (gas phase, Å, at the energy minimum)

28
C10H7N3O7S
H -3.6997 -0.1664 -2.3605
O 1.0454 -1.5016 1.7971
H 2.5280 1.5847 -2.1305
O 2.5460 -2.9857 1.0274
H -0.5129 2.4109 -1.0978
C 2.4686 0.6780 -1.5554
N -1.8978 -0.9704 1.7528
C 2.2534 -0.9784 -0.1550
N -0.0580 1.2303 1.2276
O 2.9191 -0.4421 -2.1258
S 1.4643 1.6529 0.8095
O 1.4287 2.8421 0.0269
C -2.1053 1.1915 -1.8604
N 2.7817 -1.4947 -1.2354
H 2.2108 -3.4799 1.7876
C -2.9591 0.1179 -1.6287
C -1.9124 -0.2018 0.5074
H -3.4987 -1.4175 -0.2141
O 2.2156 1.5699 2.0107
C -1.1597 1.5662 -0.9190
C -2.8577 -0.5793 -0.4384
H -2.1815 1.7546 -2.7794
C -1.0369 0.8726 0.2892
C 2.0233 0.4215 -0.3009
O -2.3034 -2.1189 1.7130
H -0.0761 0.6864 2.0837
O -1.5067 -0.4083 2.7714
C 1.8807 -1.8346 0.9972
SMILES: O=C(O)c1nocc1S(=O)(=O)Nc1ccccc1[N+](=O)[O-]

33
C11H15N3O3S
H 3.0800 -2.5241 -0.2084
H 2.1704 -0.3385 -0.9713
O -4.9157 -0.7925 -2.8888
C 1.5634 -0.9863 -0.3312
N -3.5964 1.6301 -3.0102
C 2.5390 -0.2717 2.3869
C 0.7610 -0.1264 0.6313
N -1.2089 0.3030 -0.7684
O -2.7194 2.6340 -2.8376
H 3.9314 -1.8905 2.0509
H 0.8990 -1.5525 -0.9856
C -0.7094 1.7324 1.2147
N -1.7069 2.2908 -1.9428
C -3.1737 0.6502 -2.2592
H 2.3669 1.2514 0.9024
C -3.8496 -0.6422 -2.1046
H -1.5706 1.2228 1.6463
H 3.2009 0.2948 3.0430
H 0.4063 1.5713 -0.6265
C 2.4639 -1.9303 0.4676
H 4.0716 -0.5685 0.9085
O -3.4567 -1.4774 -1.3230
H -1.6641 -0.5264 -0.4184
H 1.8792 -0.8673 3.0231
H 0.1561 -0.7824 1.2736
S 0.6284 1.8113 2.4550
H -1.0032 2.7347 0.9146
C -1.9766 1.0572 -1.5892
C 1.6977 0.6581 1.5332
H -5.2806 -1.6656 -2.6947
C -0.1669 0.9140 0.0314
C 3.3520 -1.1801 1.4603
H 1.8316 -2.6337 1.0172
SMILES: O=C(O)c1nonc1N[C@H]1CS[C@H]2CCCC[C@H]12

33
C11H15N3O3S
C 0.5192 1.6819 -1.7197
C 1.0263 0.0240 -0.0498
H 1.4390 2.2419 -1.5443
C -1.8812 2.0004 -2.4881
N 0.6803 -0.6865 1.1652
C 1.1282 -0.8856 -1.2832
O 0.1070 -3.5836 4.4353
H -0.5054 3.5368 -1.9032
H -0.8047 -3.7438 4.7115
H -1.8868 1.1048 -3.1131
H 0.0810 1.9151 0.3703
C 0.0233 1.1256 -0.3849
C -1.4163 0.6138 -0.4562
O -0.9761 -2.2865 2.9542
C 0.0502 -2.7388 3.4072
H -2.3726 2.5432 -0.4655
H -3.3683 1.2483 -1.1092
H -0.1087 2.8022 -3.4448
H -2.5599 2.7199 -2.9467
O 3.4345 -2.3646 2.4291
C 1.5980 -1.4691 1.7794
N 2.8832 -1.4642 1.5189
H 0.3207 -1.6171 -1.2834
H 2.0801 -1.4096 -1.3108
H -1.4562 -0.3011 -1.0531
H 2.0028 0.4829 0.1161
N 2.4961 -2.9174 3.2174
C 1.3602 -2.3944 2.8447
C -2.3513 1.6410 -1.0848
H -0.2742 -0.9781 1.3063
C -0.4759 2.5836 -2.4406
H -1.7644 0.3630 0.5486
S 0.9719 0.2120 -2.7228
SMILES: O=C(O)c1nonc1N[C@H]1CS[C@H]2CCCC[C@@H]12

33
C11H15N3O3S
H 0.1268 -0.2388 -2.4380
H 0.8188 3.1910 1.8249
H 1.5437 0.9730 2.6090
C -1.9632 -2.7302 -0.1228
C -1.1249 -1.8317 -0.8584
H 2.1563 -0.9430 -0.6462
N -1.5708 -3.9557 -0.3393
C 1.2789 2.4990 1.1188
H -1.9023 -0.0734 -0.2841
C -3.0705 -2.3443 0.7574
C 1.6927 -0.2549 0.0617
H 1.8818 3.0913 0.4258
C 0.8703 0.7950 -0.6693
O -0.5213 -3.8671 -1.1737
C -0.9074 1.6313 -2.0742
H -1.9217 1.4675 -2.4288
H 2.9484 2.0002 2.3972
H 1.5482 1.3937 -1.2907
N -1.2447 -0.4908 -0.9244
O -3.3305 -1.1847 0.9820
H -0.3674 1.1501 1.0425
H 1.0383 -0.8509 0.7045
N -0.2277 -2.5425 -1.5015
S -0.9298 2.7655 -0.6368
O -3.7399 -3.3754 1.2716
H -4.4329 -3.0016 1.8314
H -0.3154 2.0727 -2.8728
C 2.7564 0.4453 0.9110
C -0.2573 0.3356 -1.5946
H 3.4662 0.9424 0.2434
C 2.1539 1.4832 1.8580
C 0.2234 1.7398 0.3354
H 3.3235 -0.2915 1.4808
SMILES: O=C(O)c1nonc1N[C@H]1CS[C@@H]2CCCC[C@H]21

44
C13H21N5O4S
C 0.5968 4.9945 -2.2797
H 1.4638 -0.8795 -0.3066
H 1.0809 0.2299 1.8716
H -0.4371 2.3165 -1.2179
O 1.3946 3.7533 0.8301
H 1.9001 -4.5759 -1.0973
O -1.0483 3.8471 -3.4892
C 0.4001 2.7453 1.1578
H -2.2039 -1.6523 0.8983
C -0.7190 -2.9755 1.3035
H 1.4727 1.4657 -0.1666
N -1.7765 -2.0613 1.7265
O -0.1719 5.6932 -4.4287
H 0.0180 -5.4696 0.2456
C -0.1761 -4.6718 -0.4772
H -2.0314 -0.8424 3.2436
H -1.5399 3.8607 -4.3202
H -0.5334 -5.1456 -1.3934
N -1.3018 -1.0105 2.5656
O -0.5218 1.4859 -0.7292
H -0.5882 3.2004 1.0985
H 0.9483 -3.1634 -1.5187
C 0.5230 -1.0120 0.2320
C 0.6433 -2.3002 1.0504
S 2.2504 5.7367 -0.7162
C -0.2312 4.9135 -3.5216
H -0.2658 -1.0737 -0.5201
C 0.2952 0.2214 1.1085
H -0.5678 -3.7050 2.1066
N 0.4055 4.0988 -1.2629
C 1.1167 -3.9091 -0.7369
H -2.1476 -4.2434 0.3324
H -1.0833 1.0404 2.5519
H -1.8468 0.4126 1.0889
C -1.0537 0.2243 1.8251
C 1.2572 4.3818 -0.3155
H -1.4835 -2.9897 -0.7026
C 0.4686 1.4935 0.2770
N 1.5135 5.9223 -2.1804
H 1.8882 -3.9055 1.1358
N 1.6188 -3.2156 0.4446
H 0.6429 2.5121 2.1904
C -1.2267 -3.7187 0.0742
H 1.0568 -2.0293 2.0223
SMILES: O=C(O)c1nsc(OC[C@H](O)[C@H]2CNN[C@H]3CCCN[C@H]3C2)n1

44
C13H21N5O4S
H 2.6931 2.6364 1.7223
H 2.1510 4.3105 1.8126
C 0.7447 1.7277 0.0197
H 1.2654 1.3847 -1.9148
N 0.0697 2.6123 2.1969
H 0.1661 3.7371 0.4175
H 0.2800 3.3386 2.8709
C 0.7821 -5.9780 -2.3893
H 1.3726 0.9691 0.5228
H -0.5496 -2.3442 0.7352
C -1.8038 -4.0501 -0.8567
H -0.2943 -0.0605 1.5388
H 3.1657 2.7437 -2.0507
H 2.5701 -5.5298 -2.5803
C 2.8445 3.7084 -0.1475
H -3.6409 -1.0771 -0.4460
H -1.7956 3.1768 2.6953
C -1.3007 -1.9539 0.0496
H -1.8444 0.8173 2.9954
H -0.5269 0.4028 -1.0516
H 3.3330 1.6797 -0.6455
H -0.8267 -1.6804 -0.8903
C -2.0699 -0.8059 0.6590
N -1.5896 -6.1823 -1.9955
C 2.7448 2.5069 -1.0740
H 2.3654 4.5624 -0.6296
H -1.3373 1.8673 -0.5438
H -2.5387 -1.1732 1.5811
H 3.8923 3.9630 0.0172
C 0.7271 2.9502 0.9349
O -2.2735 -2.9936 -0.2171
S -2.8399 -5.3559 -1.3096
C -1.8945 1.2744 1.9990
O 0.9056 -7.0436 -2.9243
C -0.6284 1.1064 -0.2212
N 1.3439 2.1387 -1.2447
C 2.1522 3.4182 1.1811
H -2.9422 1.3488 1.7018
C -0.5102 -5.4538 -1.8489
O -3.0670 -0.3377 -0.2327
O 1.7877 -5.1082 -2.2026
N -0.5673 -4.2425 -1.2150
N -1.3602 2.6269 1.9670
C -1.1552 0.3622 1.0133
SMILES: O=C(O)c1nsc(OC[C@H](O)[C@@H]2CNN[C@H]3CCCN[C@@H]3C2)n1